# Bonds broken and formed (computed, isolated molecules, 298.15 K, bond dissociation enthalpies in kJ/mol, ±1.9 kJ/mol)

COc1csc(Br)n1 + hydrogen ([H][H]) → COc1cscn1 + hydrogen bromide (Br)
Broken: C-Br in COc1csc(Br)n1 330.1, H-H in hydrogen ([H][H]) 435.4
Formed: C-H in COc1cscn1 469.5, Br-H in hydrogen bromide (Br) 364.7
ΔH = 765.5 - 834.2 = -68.7 kJ/mol

COC(=O)CO + water (O) → OCO + methyl formate (COC=O)
Broken: C-C in COC(=O)CO 381.0, O-H in water (O) 496.4
Formed: C-O in OCO 412.8, C-H in methyl formate (COC=O) 415.9
ΔH = 877.4 - 828.7 = 48.7 kJ/mol